Bond dissociation enthalpy by substituent, computed (isolated molecules, 298.15 K, from a machine-learned potential, ±0.02 eV)

{"substituent": "2-hydroxyethyl", "molecule": "O=C(NCCO)NOC(F)(F)F", "product": "O=[C]NOC(F)(F)F + [NH]CCO", "bond_dissociation_enthalpy_ev": 4.246}
{"substituent": "dimethylamino", "molecule": "CN(C)NC(=O)NOC(F)(F)F", "product": "CN(C)[NH] + O=[C]NOC(F)(F)F", "bond_dissociation_enthalpy_ev": 3.338}
{"substituent": "dihydroxyboryl", "molecule": "O=C(NOC(F)(F)F)NB(O)O", "product": "O=[C]NOC(F)(F)F + [NH]B(O)O", "bond_dissociation_enthalpy_ev": 4.956}
{"substituent": "bromo", "molecule": "O=C(NBr)NOC(F)(F)F", "product": "O=[C]NOC(F)(F)F + [NH]Br", "bond_dissociation_enthalpy_ev": 3.573}
{"substituent": "carboxymethyl", "molecule": "O=C(O)CNC(=O)NOC(F)(F)F", "product": "[NH]CC(=O)O + O=[C]NOC(F)(F)F", "bond_dissociation_enthalpy_ev": 4.271}
{"substituent": "H", "molecule": "NC(=O)NOC(F)(F)F", "product": "[NH2] + O=[C]NOC(F)(F)F", "bond_dissociation_enthalpy_ev": 4.372}
{"substituent": "ethynyl", "molecule": "C#CNC(=O)NOC(F)(F)F", "product": "C#C[NH] + O=[C]NOC(F)(F)F", "bond_dissociation_enthalpy_ev": 3.356}

{"substituent": "aminomethyl", "molecule": "C=CC(C#N)CCN", "product": "C=C[CH]C#N + [CH2]CN", "bond_dissociation_enthalpy_ev": 3.120}
{"substituent": "allyl", "molecule": "C=CCCC(C#N)C=C", "product": "[CH2]CC=C + C=C[CH]C#N", "bond_dissociation_enthalpy_ev": 3.078}
{"substituent": "hydroxymethyl", "molecule": "C=CC(C#N)CCO", "product": "C=C[CH]C#N + [CH2]CO", "bond_dissociation_enthalpy_ev": 3.113}
{"substituent": "H", "molecule": "C=CC(C)C#N", "product": "C=C[CH]C#N + [CH3]", "bond_dissociation_enthalpy_ev": 3.068}
{"substituent": "bromo", "molecule": "C=CC(C#N)CBr", "product": "C=C[CH]C#N + [CH2]Br", "bond_dissociation_enthalpy_ev": 2.969}
{"substituent": "4-chlorophenyl", "molecule": "C=CC(C#N)Cc1ccc(Cl)cc1", "product": "C=C[CH]C#N + [CH2]c1ccc(Cl)cc1", "bond_dissociation_enthalpy_ev": 2.518}
{"substituent": "phenoxy", "molecule": "C=CC(C#N)COc1ccccc1", "product": "C=C[CH]C#N + [CH2]Oc1ccccc1", "bond_dissociation_enthalpy_ev": 2.946}

{"substituent": "trifluoromethyl", "molecule": "O=C(NCCl)NCC(F)(F)F", "product": "O=C(N[CH]Cl)NCC(F)(F)F + [H]", "bond_dissociation_enthalpy_ev": 4.171}
{"substituent": "acetamido", "molecule": "CC(=O)NCNC(=O)NCCl", "product": "CC(=O)NCNC(=O)N[CH]Cl + [H]", "bond_dissociation_enthalpy_ev": 4.153}
{"substituent": "cyano", "molecule": "N#CCNC(=O)NCCl", "product": "N#CCNC(=O)N[CH]Cl + [H]", "bond_dissociation_enthalpy_ev": 4.158}
{"substituent": "nitro", "molecule": "O=C(NCCl)NC[N+](=O)[O-]", "product": "O=C(N[CH]Cl)NC[N+](=O)[O-] + [H]", "bond_dissociation_enthalpy_ev": 4.145}
{"substituent": "ethynyl", "molecule": "C#CCNC(=O)NCCl", "product": "C#CCNC(=O)N[CH]Cl + [H]", "bond_dissociation_enthalpy_ev": 4.162}
{"substituent": "acetyl", "molecule": "CC(=O)CNC(=O)NCCl", "product": "CC(=O)CNC(=O)N[CH]Cl + [H]", "bond_dissociation_enthalpy_ev": 4.151}
{"substituent": "carbamoyl", "molecule": "NC(=O)CNC(=O)NCCl", "product": "NC(=O)CNC(=O)N[CH]Cl + [H]", "bond_dissociation_enthalpy_ev": 4.161}
{"substituent": "ethyl", "molecule": "CCCNC(=O)NCCl", "product": "CCCNC(=O)N[CH]Cl + [H]", "bond_dissociation_enthalpy_ev": 4.160}
{"substituent": "methylsulfonyl", "molecule": "CS(=O)(=O)CNC(=O)NCCl", "product": "CS(=O)(=O)CNC(=O)N[CH]Cl + [H]", "bond_dissociation_enthalpy_ev": 4.181}
{"substituent": "fluoro", "molecule": "O=C(NCF)NCCl", "product": "O=C(N[CH]Cl)NCF + [H]", "bond_dissociation_enthalpy_ev": 4.182}
{"substituent": "hydroxymethyl", "molecule": "O=C(NCCl)NCCO", "product": "O=C(N[CH]Cl)NCCO + [H]", "bond_dissociation_enthalpy_ev": 4.175}
{"substituent": "benzyl", "molecule": "O=C(NCCl)NCCc1ccccc1", "product": "O=C(N[CH]Cl)NCCc1ccccc1 + [H]", "bond_dissociation_enthalpy_ev": 4.180}